Conformers of C=C(C)[C@H]1N[C@H]1C=O (computed, isolated molecules, atoms numbered as in the SMILES, hydrogens last, machine-learned potential, ±0.4 kJ/mol):

conformer: shape, ΔE (kJ/mol)
1: C1-C2-C4-N5 18°; N5-C6-C7-O8 -157°, 0.00
2: C1-C2-C4-N5 25°; N5-C6-C7-O8 -148°, 3.70
3: C1-C2-C4-N5 -120°; N5-C6-C7-O8 -160°, 4.88
4: C1-C2-C4-N5 -118°; N5-C6-C7-O8 -151°, 10.67